## Calculated reaction energies (gas phase, 298.15 K, ±0.7 kcal/mol)

reaction: heat of reaction (kcal/mol) | Gibbs energy of reaction (kcal/mol)
NCSCF + ClCl (chlorine) ⇌ NC(Cl)SCF + Cl (hydrogen chloride): -30.3 | -29.8
NCSCF + ClCl (chlorine) ⇌ NCSC(F)Cl + Cl (hydrogen chloride): -27.5 | -26.9
CC(=O)C[Si](C)(CNN)C1CCCNC1 + C (methane) ⇌ CC (ethane) + C[Si](CC=O)(CNN)C1CCCNC1: 10.9 | 9.7
CC(=O)C[Si](C)(CNN)C1CCCNC1 + C#N (hydrogen cyanide) ⇌ CC(O)(C#N)C[Si](C)(CNN)C1CCCNC1: -4.6 | 7.6
NC(=O)c1nccc(C(F)(F)F)n1 + C (methane) ⇌ Cc1nccc(C(F)(F)F)n1 + NC=O (formamide): 3.1 | -0.1
NC(=O)c1nccc(C(F)(F)F)n1 + O[N+](=O)[O-] (nitric acid) ⇌ NC(=O)c1nc([N+](=O)[O-])cc(C(F)(F)F)n1 + O (water): -23.7 | -22.3
COC1COC(N)C1 + ClCl (chlorine) ⇌ COC1COC(N)(Cl)C1 + Cl (hydrogen chloride): -34.6 | -33.9
COC1COC(N)C1 + ClCl (chlorine) ⇌ COC1(Cl)COC(N)C1 + Cl (hydrogen chloride): -32.8 | -32.3
O=CN(COC(F)(F)F)C[N+](=O)[O-] + 3 [H][H] (hydrogen) ⇌ NCN(C=O)COC(F)(F)F + 2 O (water): -108.9 | -105.2
O=CN(COC(F)(F)F)C[N+](=O)[O-] + O (water) ⇌ O=CO (formic acid) + O=[N+]([O-])CNCOC(F)(F)F: 2.1 | 0.8
COC(=O)c1cnc(OC(C)=O)cn1 + O[N+](=O)[O-] (nitric acid) ⇌ COC(=O)c1ncc(OC(C)=O)nc1[N+](=O)[O-] + O (water): -20.6 | -19.1
CCc1ccc([N+](=O)[O-])cn1 + ClCl (chlorine) ⇌ CC(Cl)c1ccc([N+](=O)[O-])cn1 + Cl (hydrogen chloride): -29.1 | -28.2
CCc1ccc([N+](=O)[O-])cn1 + O[N+](=O)[O-] (nitric acid) ⇌ CCc1ncc([N+](=O)[O-])cc1[N+](=O)[O-] + O (water): -23.6 | -21.8
NCc1ccc(C=O)s1 + C (methane) ⇌ CN (methylamine) + Cc1ccc(C=O)s1: 4.0 | 1.7
NCc1ccc(C=O)s1 + O[N+](=O)[O-] (nitric acid) ⇌ NCc1cc([N+](=O)[O-])c(C=O)s1 + O (water): -24.8 | -23.5
C#Cc1cocc1C(=O)O + ClCl (chlorine) ⇌ C#Cc1coc(Cl)c1C(=O)O + Cl (hydrogen chloride): -24.5 | -23.9
C#Cc1cocc1C(=O)O + C (methane) ⇌ C#Cc1cocc1C + O=CO (formic acid): 6.8 | 4.6
CC(=O)OCNC(=O)c1cccc(C2CC2)c1 + ClCl (chlorine) ⇌ O=C(CCl)OCNC(=O)c1cccc(C2CC2)c1 + Cl (hydrogen chloride): -23.0 | -21.8
CC(=O)OCNC(=O)c1cccc(C2CC2)c1 + O (water) ⇌ CC(=O)OCN + O=C(O)c1cccc(C2CC2)c1: 3.9 | 1.3
C1CCCC1 (cyclopentane) + ClCl (chlorine) ⇌ ClC1CCCC1 (chlorocyclopentane) + Cl (hydrogen chloride): -32.5 | -32.1